**Bond lengths and angles, calculated (isolated molecules, atoms numbered as in the SMILES, hydrogens last)**

**CC(C)(C)CC[C@@H](Br)[C@@H]1CO1**

| bond | length (Å) |
| --- | --- |
| C1-C2 | 1.528 |
| C2-C3 | 1.527 |
| C2-C4 | 1.527 |
| C2-C5 | 1.535 |
| C5-C6 | 1.522 |
| C6-C7 | 1.516 |
| C7-Br8 | 1.962 |
| C7-C9 | 1.497 |
| C9-C10 | 1.456 |
| C10-O11 | 1.435 |
| O11-C9 | 1.430 |
| C1-H12 | 1.091 |
| C1-H13 | 1.090 |
| C1-H14 | 1.091 |
| C3-H15 | 1.091 |
| C3-H16 | 1.091 |
| C3-H17 | 1.091 |
| C4-H18 | 1.092 |
| C4-H19 | 1.090 |
| C4-H20 | 1.091 |
| C5-H21 | 1.095 |
| C5-H22 | 1.093 |
| C6-H23 | 1.094 |
| C6-H24 | 1.092 |
| C7-H25 | 1.089 |
| C9-H26 | 1.085 |
| C10-H27 | 1.083 |
| C10-H28 | 1.081 |

| angle | value (degrees) |
| --- | --- |
| C1-C2-C3 | 108.9 |
| C1-C2-C4 | 109.6 |
| C1-C2-C5 | 110.6 |
| C3-C2-C4 | 109.0 |
| C3-C2-C5 | 107.6 |
| C4-C2-C5 | 111.0 |
| C2-C5-C6 | 115.9 |
| C5-C6-C7 | 113.2 |
| C6-C7-Br8 | 111.0 |
| C6-C7-C9 | 112.6 |
| Br8-C7-C9 | 106.9 |
| C7-C9-C10 | 120.9 |
| C7-C9-O11 | 114.0 |
| C10-C9-O11 | 59.6 |

**CC(C)(C)CC[C@@H](Br)[C@H]1CO1**

| bond | length (Å) |
| --- | --- |
| C1-C2 | 1.527 |
| C2-C3 | 1.528 |
| C2-C4 | 1.528 |
| C2-C5 | 1.535 |
| C5-C6 | 1.522 |
| C6-C7 | 1.515 |
| C7-Br8 | 1.962 |
| C7-C9 | 1.505 |
| C9-C10 | 1.459 |
| C10-O11 | 1.434 |
| O11-C9 | 1.428 |
| C1-H12 | 1.091 |
| C1-H13 | 1.091 |
| C1-H14 | 1.091 |
| C3-H15 | 1.091 |
| C3-H16 | 1.090 |
| C3-H17 | 1.091 |
| C4-H18 | 1.091 |
| C4-H19 | 1.091 |
| C4-H20 | 1.090 |
| C5-H21 | 1.093 |
| C5-H22 | 1.095 |
| C6-H23 | 1.090 |
| C6-H24 | 1.093 |
| C7-H25 | 1.089 |
| C9-H26 | 1.084 |
| C10-H27 | 1.081 |
| C10-H28 | 1.082 |

| angle | value (degrees) |
| --- | --- |
| C1-C2-C3 | 108.9 |
| C1-C2-C4 | 108.9 |
| C1-C2-C5 | 107.7 |
| C3-C2-C4 | 109.6 |
| C3-C2-C5 | 110.8 |
| C4-C2-C5 | 110.9 |
| C2-C5-C6 | 115.6 |
| C5-C6-C7 | 112.7 |
| C6-C7-Br8 | 110.8 |
| C6-C7-C9 | 115.6 |
| Br8-C7-C9 | 106.1 |
| C7-C9-C10 | 122.8 |
| C7-C9-O11 | 115.7 |
| C10-C9-O11 | 59.6 |